Reaction thermochemistry, computed (gas phase, 298.15 K, from a machine-learned potential, ±3 kJ/mol)

reaction	type	heat of reaction (kJ/mol)	ΔG (kJ/mol)
O=CC=CC(O)[SiH3] + bromine (BrBr) -> O=CC(Br)C(Br)C(O)[SiH3]	addition of bromine to the C=C bond	-91	-42
O=CC=CC(O)c1ccc(Cl)cc1 + hydrogen chloride (Cl) -> O=CC(Cl)CC(O)c1ccc(Cl)cc1	addition of hydrogen chloride to the C=C bond	-49	-4
O=CC=CC(O)c1ccc(F)cc1 + methylamine (CN) -> CN=CC=CC(O)c1ccc(F)cc1 + water (O)	imine formation with methylamine	-22	-16
O=[N+]([O-])C=CC(O)Cc1ccccc1 + hydrogen bromide (Br) -> O=[N+]([O-])CC(Br)C(O)Cc1ccccc1	addition of hydrogen bromide to the C=C bond	-73	-25